## Geometry (computed, isolated molecules, Å, at the energy minimum)

### COC(=O)N(O)[C@]1(CC(=O)c2ccccc2Cl)C[C@@H](C(C)C)C1, C17H22ClNO4

45
COC(=O)N(O)[C@]1(CC(=O)c2ccccc2Cl)C[C@@H](C(C)C)C1 C17H22ClNO4
C 3.5603 2.7179 3.9964
H -1.5170 -1.8689 -2.1910
H 0.2781 0.6057 -2.2695
C 0.2387 -1.8776 -3.4288
H -0.1264 -2.4773 -0.2116
H 0.9362 2.9777 1.8832
H 2.4986 4.3876 3.1576
N -1.7441 -0.4192 0.2350
H 4.4262 0.8579 4.6529
H 0.0882 -1.6814 -5.5855
C 1.6999 2.5148 2.4924
H 1.4324 0.8037 -0.1126
C 0.4023 -3.3920 -3.4386
H 1.2292 -1.5419 -0.8917
O -1.9647 -1.5619 0.9942
C 0.4723 0.6987 0.3994
H 0.9746 -3.7206 -4.3061
O -3.5467 0.4031 1.3003
C -4.4071 1.5232 1.5210
H -1.4625 -1.8291 -4.7577
C 2.7601 0.5425 3.3563
H -3.8558 2.3493 1.9623
H 4.2554 3.3275 4.5553
Cl 2.9568 -1.1723 3.4449
C 3.6590 1.3341 4.0609
H -1.3419 -1.4614 1.7352
C -0.5169 -1.4283 -2.1950
H 0.9143 -3.7429 -2.5423
H 1.2350 -1.4208 -3.3891
H -1.4976 0.6352 -2.1590
C -0.6028 0.0830 -1.8901
O 0.1809 -0.6164 2.3863
H -0.5714 -0.3084 -4.6934
C 0.1426 -1.6156 -0.8123
C -0.4279 -0.2442 -0.3852
H -4.8521 1.8517 0.5855
H -0.5750 -3.8772 -3.4776
C 2.5789 3.3117 3.2122
O -2.2915 1.7690 0.0090
H 0.0182 1.6931 0.4008
C 1.7641 1.1206 2.5641
H -5.1705 1.1653 2.2020
C -0.4638 -1.3934 -4.6908
C -2.5154 0.6748 0.4940
C 0.7492 0.3026 1.8267

Rotational constants (GHz): 0.298, 0.147, 0.119

### COC(=O)N(O)[C@]1(CC(=O)c2ccccc2Cl)C[C@H](C(C)C)C1, C17H22ClNO4

45
COC(=O)N(O)[C@]1(CC(=O)c2ccccc2Cl)C[C@H](C(C)C)C1 C17H22ClNO4
H 2.4741 -4.4244 2.7729
C 3.3655 3.3603 -2.0154
C 0.7715 -2.0729 0.9012
C -0.3250 0.6323 0.1806
H 1.0905 -3.4539 3.2764
C -3.5723 3.5195 0.8114
O 2.3181 2.0606 0.0021
C 0.4095 -1.7063 -0.5576
H 2.3411 -3.4350 0.4915
C 0.8351 -0.2541 -0.2639
Cl -4.0422 -0.0858 -1.8496
H -0.3445 -4.5429 1.4299
C 2.2176 1.5677 -1.1074
O -1.1265 0.7973 -2.0785
H 0.4978 0.2323 -2.7913
H 2.6098 -2.6664 2.8451
H 2.6509 -0.9668 0.6980
H 1.0448 -5.5161 0.9478
H 1.5750 -0.1639 1.8637
O 1.4065 -0.0678 -2.6163
H -5.9300 1.6599 -0.7689
N 1.6380 0.3553 -1.3141
C 1.6120 -0.7772 0.9666
H 2.6940 4.0978 -1.5833
H -0.6101 -1.8599 -0.9070
C 1.4659 -3.3973 1.1498
H 0.2208 -4.5066 -0.2415
H 3.6982 3.6762 -2.9974
C -2.5529 1.7106 -0.4393
C -3.8252 1.3125 -0.8560
O 2.6837 2.1228 -2.2310
C -4.8295 3.1096 0.3837
C -4.9589 2.0003 -0.4418
H -5.7134 3.6474 0.6948
H -1.4681 3.1323 0.7437
C -1.3087 1.0127 -0.8952
C 1.9418 -3.4904 2.5935
H 0.0836 1.5507 0.6119
C -2.4464 2.8133 0.4116
H -3.4680 4.3813 1.4541
H 1.1036 -2.1663 -1.2588
H -0.1052 -2.0011 1.5520
C 0.5458 -4.5590 0.7978
H 4.2132 3.2182 -1.3504
H -0.8814 0.1433 0.9850

Rotational constants (GHz): 0.263, 0.163, 0.124

### COC(=O)N(O)[C@@H]1C[C@@H](CN(N)c2ncns2)CCC[C@@H]1NO, C12H22N6O4S

45
COC(=O)N(O)[C@@H]1C[C@@H](CN(N)c2ncns2)CCC[C@@H]1NO C12H22N6O4S
H -0.6261 -0.0555 -0.9127
H 0.0903 3.9140 -0.4635
N -1.9003 -3.6391 0.7716
C 1.3818 0.6729 -2.7838
C -3.2341 -3.6414 0.4867
C 0.0824 1.9441 -0.9365
H 2.5797 -1.6034 -0.4188
H 1.8325 0.9397 -3.7407
H -3.9165 -4.1428 1.1568
H 1.2657 -2.9221 -1.8694
H -0.8208 3.3008 3.7835
C 1.2191 1.9535 -1.9584
C -1.4940 2.4607 3.9291
C -1.2865 -2.9650 -0.1781
H -2.4866 1.8867 0.5307
C 1.1996 -0.1280 0.1927
N -3.7028 -3.0506 -0.5813
O 1.4628 3.1014 0.6220
H 1.9701 0.5901 0.4649
H 2.5523 -1.1311 -2.8653
C -0.0894 0.5894 -0.2184
C 1.7453 -1.0732 -0.8824
H 0.5884 -4.3800 0.7614
O 0.4187 1.3990 2.5058
N 0.0435 -2.7390 -0.1846
H 0.4042 0.2464 -3.0296
O -1.7862 1.8348 2.6741
H 3.2264 0.1308 -1.8599
C 0.7392 -2.1461 -1.3052
H 1.3231 2.6527 1.4701
N 0.1559 3.0357 0.0381
H -0.8617 2.1313 -1.4579
H 0.5965 -3.0489 1.6767
H 1.0436 2.7977 -2.6289
H -0.0167 -1.7290 -1.9727
H -2.4520 2.7965 4.3080
H -1.0398 1.7465 4.6096
N -1.0412 0.7012 0.8899
C 2.2915 -0.3680 -2.1262
N 0.8518 -3.3988 0.7592
H 2.1509 2.1613 -1.4322
O -2.3396 0.9381 0.4142
C -0.7111 1.3386 2.0545
H 0.9900 -0.7084 1.0886
S -2.3999 -2.3936 -1.3813

Rotational constants (GHz): 0.312, 0.204, 0.157

### COC(=O)N(O)c1ccc(OC2CCSCC2)nn1, C11H15N3O4S

34
COC(=O)N(O)c1ccc(OC2CCSCC2)nn1 C11H15N3O4S
C -6.3103 -1.7397 -2.1297
C 3.8057 0.0204 1.5773
H 3.5768 3.3325 -0.4408
N -1.5256 0.1455 0.5084
O 1.9430 -0.3677 0.1970
H -6.1806 -2.8146 -2.0436
H -1.5591 -2.0854 -2.0111
C -1.1442 -1.4422 -1.2552
H 3.7266 -0.8671 2.2058
H 0.9261 -1.8733 -1.5947
H -7.3114 -1.4475 -1.8366
C 4.6209 1.0970 2.2745
C 2.3930 1.9705 0.7504
H -6.1029 -1.4318 -3.1506
H 4.0688 1.5176 3.1158
N -0.2050 0.2626 0.7309
C 0.1918 -1.3226 -1.0267
H 2.2744 2.6313 1.6107
S 5.0906 2.4207 1.1194
C 0.6182 -0.4461 -0.0038
H 1.7427 0.4204 2.0897
C 3.6603 2.3417 0.0005
H 4.3100 -0.2751 0.6563
H 1.5162 2.1154 0.1198
C -1.9856 -0.6578 -0.4294
H 5.5533 0.6892 2.6577
C -4.1537 -1.3275 -1.4078
H 3.8548 1.6316 -0.8032
O -3.7115 -2.0756 -2.2522
C 2.4101 0.5216 1.2354
H -3.2537 0.5710 0.8688
O -4.0236 0.1891 0.3952
N -3.3744 -0.6474 -0.5103
O -5.4418 -1.0566 -1.2181

Rotational constants (GHz): 1.404, 0.111, 0.108

### COC(=O)N(c1nc(C)n[nH]1)[C@@H]1OCS[C@@H]1C(N)=O, C9H13N5O4S

32
COC(=O)N(c1nc(C)n[nH]1)[C@@H]1OCS[C@@H]1C(N)=O C9H13N5O4S
H -2.1136 -1.7842 -2.1021
H -0.1014 -1.8154 2.2069
O 0.0331 3.1658 0.1270
H 1.3665 4.7067 -0.2783
C 1.0617 -0.1979 -0.2409
N -2.2467 -1.4996 -1.1481
O 1.6776 2.3118 -1.1373
H 2.4850 0.5357 -1.5964
H -2.7106 0.8979 0.6650
N 0.6894 -1.4139 0.1033
C -0.6382 0.8408 1.2047
H -0.3447 5.1361 0.0045
O -0.2287 0.2333 2.4009
S -2.3859 -1.1180 1.8503
C 0.3325 4.4356 -0.4691
N 2.3609 -1.5430 -1.4085
O -1.5422 0.5945 -1.6524
N 2.0574 -0.2470 -1.1334
C 1.5189 -2.2051 -0.6437
N 0.4716 0.9567 0.2568
H -0.8855 1.8629 1.4529
C -1.8485 -0.2511 -0.8299
H 0.1577 4.3921 -1.5398
H -0.8740 -1.1731 3.7038
C -1.9217 0.1464 0.6448
H -2.2624 -2.1965 -0.4237
H 0.4855 -4.0495 -0.8786
C 0.7929 2.1669 -0.3239
H 1.6763 -4.0418 0.4170
C 1.4725 -3.6884 -0.5924
H 2.2128 -4.1028 -1.2704
C -0.7484 -1.0559 2.6312

Rotational constants (GHz): 0.437, 0.356, 0.262

### COC(=O)N(c1nnon1)S(=O)(=O)c1cnnc(C)c1, C8H8N6O5S

28
COC(=O)N(c1nnon1)S(=O)(=O)c1cnnc(C)c1 C8H8N6O5S
H -0.1110 -1.9873 -3.1108
H -3.9966 -1.3391 0.9952
S 1.2363 0.1990 1.4277
H 1.4810 -2.1306 -3.9096
C 0.9462 -2.1915 -2.9705
N -2.0128 2.4510 0.9380
N 4.3338 1.6138 -1.5181
C -2.7609 0.3278 1.4986
C 1.0067 -1.0994 -0.9229
C -1.4557 -0.1744 1.5920
H 0.0080 2.7691 0.8188
O 0.1265 -1.7794 -0.4770
H -4.8546 0.0427 1.6988
O 3.2649 2.4854 -1.8236
H 1.0756 -3.1662 -2.5107
C 2.4993 0.8236 -0.8233
O 2.0463 1.3125 1.7753
N -3.0116 1.5973 1.1780
N 3.8591 0.6266 -0.9181
H -3.8752 -1.0264 2.7221
N 2.1271 1.9420 -1.3675
C -3.9467 -0.5503 1.7453
N 1.6264 -0.0674 -0.2019
O 1.5343 -1.1756 -2.1383
C -0.7575 2.0321 1.0163
O 1.3033 -1.0407 2.1059
C -0.4395 0.7117 1.3411
H -1.2527 -1.2061 1.8392

Rotational constants (GHz): 0.518, 0.241, 0.212